**Conformers (calculated, isolated molecules, atoms numbered as in the SMILES, hydrogens last, ±0.4 kJ/mol)**

CC(=O)O/C=C/C(=O)Cc1ccc(C)cc1:

{"conformer": "1", "shape": "C1-C2-O4-C5 179°; C2-O4-C5-C6 179°; C5-C6-C7-O8 1°; C6-C7-C9-C10 -63°; C7-C9-C10-C11 112°", "relative_energy_kj_per_mol": 0.00}
{"conformer": "2", "shape": "C1-C2-O4-C5 179°; C2-O4-C5-C6 -179°; C5-C6-C7-O8 0°; C6-C7-C9-C10 61°; C7-C9-C10-C11 60°", "relative_energy_kj_per_mol": 0.10}
{"conformer": "3", "shape": "C1-C2-O4-C5 179°; C2-O4-C5-C6 176°; C5-C6-C7-O8 -2°; C6-C7-C9-C10 -64°; C7-C9-C10-C11 116°", "relative_energy_kj_per_mol": 0.21}
{"conformer": "4", "shape": "C1-C2-O4-C5 -180°; C2-O4-C5-C6 -179°; C5-C6-C7-O8 -180°; C6-C7-C9-C10 -180°; C7-C9-C10-C11 -88°", "relative_energy_kj_per_mol": 3.96}
{"conformer": "5", "shape": "C1-C2-O4-C5 180°; C2-O4-C5-C6 -180°; C5-C6-C7-O8 1°; C6-C7-C9-C10 174°; C7-C9-C10-C11 69°", "relative_energy_kj_per_mol": 5.26}

O[C@@H]1C[C@@H]2[C@@H](OC(F)(F)F)[C@@H]2[C@H]1Br:

{"conformer": "1", "shape": "H14-O1-C2-C3 -173°; C4-C5-O6-C7 158°; C5-O6-C7-F8 -63°", "relative_energy_kj_per_mol": 0.00}
{"conformer": "2", "shape": "H14-O1-C2-C3 -172°; C4-C5-O6-C7 -89°; C5-O6-C7-F8 -178°", "relative_energy_kj_per_mol": 0.86}
{"conformer": "3", "shape": "H14-O1-C2-C3 -175°; C4-C5-O6-C7 155°; C5-O6-C7-F8 56°", "relative_energy_kj_per_mol": 13.52}
{"conformer": "4", "shape": "H14-O1-C2-C3 -175°; C4-C5-O6-C7 -86°; C5-O6-C7-F8 -177°", "relative_energy_kj_per_mol": 13.67}

CS[C@@H]1S[C@@H]1/C=N\[C@H]1CCCOC1:

{"conformer": "1", "shape": "C1-S2-C3-S4 -73°; S4-C5-C6-N7 139°; C6-N7-C8-C9 86°; N7 on C8 equatorial", "relative_energy_kj_per_mol": 0.00}
{"conformer": "2", "shape": "C1-S2-C3-S4 156°; S4-C5-C6-N7 141°; C6-N7-C8-C9 87°; N7 on C8 equatorial", "relative_energy_kj_per_mol": 1.71}
{"conformer": "3", "shape": "C1-S2-C3-S4 157°; S4-C5-C6-N7 166°; C6-N7-C8-C9 143°; N7 on C8 equatorial", "relative_energy_kj_per_mol": 4.32}
{"conformer": "4", "shape": "C1-S2-C3-S4 32°; S4-C5-C6-N7 -160°; C6-N7-C8-C9 130°; N7 on C8 equatorial", "relative_energy_kj_per_mol": 7.73}
{"conformer": "5", "shape": "C1-S2-C3-S4 157°; S4-C5-C6-N7 134°; C6-N7-C8-C9 -62°; N7 on C8 equatorial", "relative_energy_kj_per_mol": 21.51}

CS[C@@H]1S[C@H]1/C=N/[C@H]1CCCOC1:

{"conformer": "1", "shape": "C1-S2-C3-S4 -70°; S4-C5-C6-N7 89°; C6-N7-C8-C9 120°; N7 on C8 equatorial", "relative_energy_kj_per_mol": 0.00}
{"conformer": "2", "shape": "C1-S2-C3-S4 -71°; S4-C5-C6-N7 -136°; C6-N7-C8-C9 123°; N7 on C8 axial", "relative_energy_kj_per_mol": 2.88}
{"conformer": "3", "shape": "C1-S2-C3-S4 47°; S4-C5-C6-N7 85°; C6-N7-C8-C9 115°; N7 on C8 equatorial", "relative_energy_kj_per_mol": 3.69}
{"conformer": "4", "shape": "C1-S2-C3-S4 165°; S4-C5-C6-N7 89°; C6-N7-C8-C9 116°; N7 on C8 equatorial", "relative_energy_kj_per_mol": 4.34}
{"conformer": "5", "shape": "C1-S2-C3-S4 162°; S4-C5-C6-N7 83°; C6-N7-C8-C9 111°; N7 on C8 equatorial", "relative_energy_kj_per_mol": 4.46}

OB(O)[C@@H](Cl)CCl:

{"conformer": "1", "shape": "H8-O1-B2-O3 -2°; O1-B2-O3-H9 179°; O1-B2-C4-Cl5 178°; B2-C4-C6-Cl7 -56°", "relative_energy_kj_per_mol": 0.00}
{"conformer": "2", "shape": "H8-O1-B2-O3 -1°; O1-B2-O3-H9 -172°; O1-B2-C4-Cl5 141°; B2-C4-C6-Cl7 61°", "relative_energy_kj_per_mol": 8.68}
{"conformer": "3", "shape": "H8-O1-B2-O3 179°; O1-B2-O3-H9 -1°; O1-B2-C4-Cl5 90°; B2-C4-C6-Cl7 68°", "relative_energy_kj_per_mol": 8.70}

CO[C@@](C)(O)CN(C)C:

{"conformer": "1", "shape": "C1-O2-C3-C4 -63°; O2-C3-O5-H16 81°; O2-C3-C6-N7 -76°; C3-C6-N7-C8 90°; hydrogen bond O5-H···N7 2.05 Å", "relative_energy_kj_per_mol": 0.00}
{"conformer": "2", "shape": "C1-O2-C3-C4 -59°; O2-C3-O5-H16 100°; O2-C3-C6-N7 -132°; C3-C6-N7-C8 158°; hydrogen bond O5-H···N7 1.99 Å", "relative_energy_kj_per_mol": 13.11}
{"conformer": "3", "shape": "C1-O2-C3-C4 -178°; O2-C3-O5-H16 -61°; O2-C3-C6-N7 72°; C3-C6-N7-C8 162°", "relative_energy_kj_per_mol": 15.73}
{"conformer": "4", "shape": "C1-O2-C3-C4 178°; O2-C3-O5-H16 -63°; O2-C3-C6-N7 160°; C3-C6-N7-C8 75°", "relative_energy_kj_per_mol": 17.39}
{"conformer": "5", "shape": "C1-O2-C3-C4 -172°; O2-C3-O5-H16 137°; O2-C3-C6-N7 -126°; C3-C6-N7-C8 -142°; hydrogen bond O5-H···N7 1.91 Å", "relative_energy_kj_per_mol": 22.59}